## Calculated conformers of C#C/C=C/N[C@@H](C=C)COC (isolated molecules, atoms numbered as in the SMILES, hydrogens last, machine-learned potential, ±0.004 eV)

| conformer | shape | energy above the lowest (eV) |
| --- | --- | --- |
| 1 | C3-C4-N5-C6 -17°; C4-N5-C6-C7 79°; N5-C6-C7-C8 10°; N5-C6-C9-O10 58°; C6-C9-O10-C11 -177° | 0.000 |
| 2 | C3-C4-N5-C6 -14°; C4-N5-C6-C7 78°; N5-C6-C7-C8 -139°; N5-C6-C9-O10 48°; C6-C9-O10-C11 69°; hydrogen bond N5-H···O10 2.24 Å | 0.009 |
| 3 | C3-C4-N5-C6 151°; C4-N5-C6-C7 63°; N5-C6-C7-C8 -127°; N5-C6-C9-O10 57°; C6-C9-O10-C11 -178° | 0.029 |
| 4 | C3-C4-N5-C6 153°; C4-N5-C6-C7 68°; N5-C6-C7-C8 -127°; N5-C6-C9-O10 51°; C6-C9-O10-C11 72° | 0.061 |
| 5 | C3-C4-N5-C6 1°; C4-N5-C6-C7 76°; N5-C6-C7-C8 2°; N5-C6-C9-O10 -52°; C6-C9-O10-C11 -98° | 0.084 |